## Calculated geometry (gas phase, Å, at the energy minimum)

33
C9H16ClF2N3S2
C -1.55 2.22 1.98
H -3.54 -0.63 -0.37
C 2.31 -2.75 -1.51
N 0.63 2.46 0.89
H 2.58 -3.02 0.60
H -2.19 1.48 2.44
N -1.84 -0.33 0.57
H 1.27 2.03 0.24
C 1.75 -1.02 0.15
N -2.63 -1.08 -0.33
C -0.42 1.52 1.22
H 0.86 -2.02 -2.96
H 0.25 3.27 0.43
F 1.49 -3.87 -1.35
C -2.37 2.99 0.95
H 3.15 -3.07 -2.11
H -2.23 -1.03 -1.26
H -1.17 -0.96 1.00
F -1.80 4.22 0.73
S -2.35 2.04 -0.59
H -1.17 2.92 2.72
H 0.00 0.74 1.85
C -1.15 0.82 0.04
C 1.48 -1.65 -2.15
H 2.29 -0.08 0.05
H 1.32 -1.06 1.14
S -0.10 0.46 -1.43
H 2.15 -0.88 -2.54
H -0.09 -1.82 -0.70
Cl -4.02 3.31 1.51
C 2.69 -2.21 -0.13
H 3.74 -1.90 -0.11
C 0.69 -1.10 -0.96

Structure: NN[C@@]1(S[C@@H]2CC[C@@H](F)C2)S[C@@](F)(Cl)C[C@@H]1N

33
C9H16ClF2N3S2
C -2.44 2.89 1.49
H 1.20 0.28 -3.15
S 0.08 -2.13 0.44
H 3.09 -3.14 -1.24
H 3.32 -0.19 0.71
H 1.73 -2.61 -2.26
H -1.15 1.38 -0.60
H -2.17 -0.41 0.80
C -0.86 1.34 0.45
H -3.81 1.26 2.05
H 0.81 1.28 -1.91
N 0.12 -0.60 -1.74
H 2.70 -0.56 -1.51
H -0.88 -0.60 -1.58
C 0.82 -0.74 -0.47
C -1.89 0.55 1.24
F -3.71 1.48 0.06
H -1.52 0.37 2.25
H -2.51 3.19 2.54
H -2.99 3.62 0.90
F 0.36 -4.19 -1.17
H -0.67 3.52 0.33
H 2.80 -1.66 1.19
H -0.30 2.83 1.91
C 1.11 -3.36 -0.40
C 2.14 -2.62 -1.25
N 3.18 -1.15 0.41
N 0.46 0.54 -2.51
S 0.85 0.78 0.56
C 2.28 -1.20 -0.73
Cl 1.88 -4.41 0.84
C -3.06 1.51 1.30
C -0.97 2.76 1.05

Structure: NN[C@@]1(S[C@@H]2CC[C@@H](F)C2)S[C@](F)(Cl)C[C@@H]1N